Computed proton affinities (gas phase, 298.15 K, machine-learned potential, ±0.02 eV)

**CB(C)CP(C)C**

ion formed	atom	proton affinity (eV)
CB(C)C[PH+](C)C	P	10.076

**O=CCCP(=O)(O)O**

ion formed	atom	proton affinity (eV)
O=CCCP(O)(O)=[OH+]	O	9.198

**Sc1ccc(Br)cn1**

ion formed	atom	proton affinity (eV)
Sc1ccc(Br)c[nH+]1	N	9.329
[SH2+]c1ccc(Br)cn1	S	7.980

**C#Cc1nc(CC)no1**

ion formed	atom	proton affinity (eV)
C#Cc1[nH+]c(CC)no1	N	8.882
C#Cc1nc(CC)[nH+]o1	N	8.675

**COC1=CC1**

ion formed	atom	proton affinity (eV)
C[OH+]C1=CC1	O	7.626

**Cc1noc(S)n1**

ion formed	atom	proton affinity (eV)
Cc1noc(S)[nH+]1	N	8.897
Cc1nc(S)o[nH+]1	N	8.712

**C=C(C)NC(=O)O**

ion formed	atom	proton affinity (eV)
C=C(C)NC(O)=[OH+]	O	8.768

**CSSCCC(C)=O**

ion formed	atom	proton affinity (eV)
CSSCCC(C)=[OH+]	O	8.798
C[SH+]SCCC(C)=O	S	8.716
CS[SH+]CCC(C)=O	S	8.634

**CN(CS)C(=O)CC=O**

ion formed	atom	proton affinity (eV)
CN(CS)C(=[OH+])CC=O	O	9.399
CN(C[SH2+])C(=O)CC=O	S	8.527

**[N-]=[N+]=NC=CCN**

ion formed	atom	proton affinity (eV)
[N-]=[N+]=NC=CC[NH3+]	N	9.672